# Heats of reaction, calculated (gas phase, 298.15 K, machine-learned potential, ±3 kJ/mol)

reaction	ΔH (kJ/mol)	ΔG (kJ/mol)
CC(C#N)CC(F)(F)F + chlorine (ClCl) = CC(C#N)C(Cl)C(F)(F)F + hydrogen chloride (Cl)	-97	-94
CC(C#N)CC(F)(F)F + chlorine (ClCl) = CC(Cl)(C#N)CC(F)(F)F + hydrogen chloride (Cl)	-99	-94
CC(C#N)CC(F)(F)F + water (O) = CC(CC(F)(F)F)C(N)=O	-82	-35
CC(C#N)CC(F)(F)F + methane (C) = hydrogen cyanide (C#N) + CC(C)CC(F)(F)F	29	28
CC(C#N)CC(N)=O + methane (C) = acetonitrile (CC#N) + CCCC(N)=O	13	6
CC(C#N)CC(N)=O + methane (C) = hydrogen cyanide (C#N) + CC(C)CC(N)=O	39	38
CC(C#N)CC(N)=O + water (O) = CC(C#N)CC(=O)O + ammonia (N)	6	8
CC(C#N)CC(N)=O + chlorine (ClCl) = N#CC(CCl)CC(N)=O + hydrogen chloride (Cl)	-113	-110
CC(C#N)CC(N)=O + chlorine (ClCl) = CC(Cl)(C#N)CC(N)=O + hydrogen chloride (Cl)	-105	-99
CC(C#N)CC(N)=O + water (O) = CC(CC(N)=O)C(N)=O	-82	-33